Enthalpies of isomers (calculated, isolated molecules, 298.15 K):

C6H8ClFO (±0.19 kcal/mol):

| isomer | relative enthalpy (kcal/mol) |
| --- | --- |
| O=C(/C=C\CF)CCCl | 0.7 |
| O=C(/C=C/CF)CCCl | 0.0 |

C15H23N5OS (±0.3 kcal/mol):

| isomer | relative enthalpy (kcal/mol) |
| --- | --- |
| O=C(N[C@@H]1CCCCCN1)N[C@]12CCS[C@@H]1Nc1[nH]ccc12 | 16.0 |
| O=C(N[C@@H]1CCCCCN1)N[C@@]12CCS[C@H]1Nc1[nH]ccc12 | 13.6 |
| O=C(N[C@@H]1CCCCCN1)N[C@@]12CCS[C@@H]1Nc1[nH]ccc12 | 0.1 |
| O=C(N[C@@H]1CCCCCN1)N[C@]12CCS[C@H]1Nc1[nH]ccc12 | 0.0 |

C18H25NOS (±0.3 kcal/mol):

| isomer | relative enthalpy (kcal/mol) |
| --- | --- |
| CC(C)[C@@]12CC[C@@H](CN)[C@H]1[C@H](Sc1ccccc1C=O)C2 | 30.0 |
| CC(C)[C@@]12CC[C@@H](CN)[C@@H]1[C@H](Sc1ccccc1C=O)C2 | 1.9 |
| CC(C)[C@@]12CC[C@@H](CN)[C@@H]1[C@@H](Sc1ccccc1C=O)C2 | 0.5 |
| CC(C)[C@@]12CC[C@H](CN)[C@@H]1[C@@H](Sc1ccccc1C=O)C2 | 0.0 |

C11H13N (±0.2 kcal/mol):

| isomer | relative enthalpy (kcal/mol) |
| --- | --- |
| c1cc2c(cn1)CC[C@@H]1CC[C@@H]21 | 9.7 |
| c1cc2c(cn1)CC[C@@H]1CC[C@H]21 | 0.0 |

C14H18F3N3O2S2 (±0.3 kcal/mol):

| isomer | relative enthalpy (kcal/mol) |
| --- | --- |
| O=C[C@@H]1C[C@@H](CCO)C[C@@H]2c3nn(C(F)(F)F)nc3SCS[C@@H]2C1 | 1.0 |
| O=C[C@@H]1C[C@@H](CCO)C[C@H]2c3nn(C(F)(F)F)nc3SCS[C@H]2C1 | 0.8 |
| O=C[C@@H]1C[C@@H](CCO)C[C@@H]2c3nn(C(F)(F)F)nc3SCS[C@H]2C1 | 0.0 |
| O=C[C@@H]1C[C@@H](CCO)C[C@H]2c3nn(C(F)(F)F)nc3SCS[C@@H]2C1 | 0.0 |

C7H11NO3 (±0.2 kcal/mol):

| isomer | relative enthalpy (kcal/mol) |
| --- | --- |
| O=[N+]([O-])[C@@H]1CC[C@@H]([C@H]2CO2)C1 | 0.3 |
| O=[N+]([O-])[C@@H]1CC[C@H]([C@@H]2CO2)C1 | 0.3 |
| O=[N+]([O-])[C@@H]1CC[C@H]([C@H]2CO2)C1 | 0.2 |
| O=[N+]([O-])[C@@H]1CC[C@@H]([C@@H]2CO2)C1 | 0.0 |

C10H10N2O2 (±0.6 kcal/mol):

| isomer | relative enthalpy (kcal/mol) |
| --- | --- |
| N#C[C@@H](O)CC(=O)Cc1ccncc1 | 11.5 |
| CCc1cc(C#N)nc(C(=O)OC)c1 | 0.0 |

C20H22N2O (±0.3 kcal/mol):

| isomer | relative enthalpy (kcal/mol) |
| --- | --- |
| Cc1c2cc(CO[C@@H]3CCC[C@@H]3C)ccc2cc2ccnnc12 | 0.6 |
| Cc1c2cc(CO[C@@H]3CCC[C@H]3C)ccc2cc2ccnnc12 | 0.0 |